# Computed isomers (isolated molecules, 298.15 K, from a machine-learned potential, ±1.2 kJ/mol)

## C9H16N2O2S

| isomer | relative enthalpy (kJ/mol) |
| --- | --- |
| CS[C@H]1[C@H]2CCN[C@H]2O[C@H]1NC(C)=O | 0.0 |
| CS[C@H]1[C@H]2CCN[C@H]2O[C@@H]1NC(C)=O | 7.3 |
| CS[C@H]1[C@H]2CCN[C@@H]2O[C@@H]1NC(C)=O | 69.7 |
| CS[C@H]1[C@H]2CCN[C@@H]2O[C@H]1NC(C)=O | 78.6 |

## C10H13ClFN5O4S

| isomer | relative enthalpy (kJ/mol) |
| --- | --- |
| CN[C@](Cl)(OC)S[C@]1(C)Oc2nc(N)ncc2[C@@]1(F)[N+](=O)[O-] | 0.0 |
| CN[C@](Cl)(OC)S[C@]1(C)Oc2nc(N)ncc2[C@]1(F)[N+](=O)[O-] | 1.4 |
| CN[C@](Cl)(OC)S[C@@]1(C)Oc2nc(N)ncc2[C@@]1(F)[N+](=O)[O-] | 4.1 |
| CN[C@](Cl)(OC)S[C@@]1(C)Oc2nc(N)ncc2[C@]1(F)[N+](=O)[O-] | 6.6 |